Bonds broken and formed, computed (isolated molecules, 298.15 K, bond dissociation enthalpies in kJ/mol, ±2 kJ/mol)

CC(C)C1CC(=O)N(CO)C1 + N → CC(C)N + O=C1CCCN1CO; broken C-C in CC(C)C1CC(=O)N(CO)C1 363, N-H in N 449; formed C-N in CC(C)N 360, C-H in O=C1CCCN1CO 412; ΔH 812 - 772 = 40 kJ/mol

CC(C)(C)CC#CCBr + C → CCC#CCBr + CC(C)C; broken C-C in CC(C)(C)CC#CCBr 322, C-H in C 438; formed C-C in CCC#CCBr 328, C-H in CC(C)C 405; ΔH 760 - 733 = 27 kJ/mol

Fc1cc(C2CC2)on1 + BrBr → Fc1cc(Br)on1 + BrC1CC1; broken C-C in Fc1cc(C2CC2)on1 509, Br-Br in BrBr 192; formed C-Br in Fc1cc(Br)on1 353, C-Br in BrC1CC1 324; ΔH 701 - 677 = 24 kJ/mol

CC(=O)NC(Cl)NC(=O)c1ccccc1 + [H][H] → O=C(NCCl)c1ccccc1 + CC(N)=O; broken C-N in CC(=O)NC(Cl)NC(=O)c1ccccc1 389, H-H in [H][H] 435; formed C-H in O=C(NCCl)c1ccccc1 395, N-H in CC(N)=O 467; ΔH 824 - 862 = -38 kJ/mol

C=CC=C=CCC(=C)C + CCl → C=C(C)C + C=CC=C=CCCl; broken C-C in C=CC=C=CCC(=C)C 361, C-Cl in CCl 350; formed C-C in C=C(C)C 415, C-Cl in C=CC=C=CCCl 298; ΔH 711 - 713 = -2 kJ/mol